**Tautomeric equilibria, computed (gas phase, 298.15 K, from a machine-learned potential, ±0.4 kcal/mol)**

{"tautomer_a": "Cc1ccc(CCCC=C(O)O)cc1", "tautomer_b": "Cc1ccc(CCCCC(=O)O)cc1", "delta_h_a_to_b_kcal_per_mol": -26.1, "delta_g_a_to_b_kcal_per_mol": -25.4, "b_at_equilibrium": ">99"}
{"tautomer_a": "N#CCCCC=[N+]([O-])O", "tautomer_b": "N#CCCCC[N+](=O)[O-]", "delta_h_a_to_b_kcal_per_mol": -11.5, "delta_g_a_to_b_kcal_per_mol": -11.0, "b_at_equilibrium": ">99"}
{"tautomer_a": "NC(O)=CCCB(O)O", "tautomer_b": "NC(=O)CCCB(O)O", "delta_h_a_to_b_kcal_per_mol": -24.6, "delta_g_a_to_b_kcal_per_mol": -24.6, "b_at_equilibrium": ">99"}
{"tautomer_a": "N=C(O)CCCB(O)O", "tautomer_b": "NC(=O)CCCB(O)O", "delta_h_a_to_b_kcal_per_mol": -14.5, "delta_g_a_to_b_kcal_per_mol": -14.7, "b_at_equilibrium": ">99"}